**Reaction thermochemistry, calculated (isolated molecules, 298.15 K, ±0.04 eV)**

reaction	type	heat of reaction (eV)	ΔG (eV)
CC(=O)NCC(C)O + O=C(O)CB(O)O = CC(=O)NCC(C)OC(=O)CB(O)O + water, O	reverse of the hydrolysis of the C(=O)-O bond	-0.131	-0.062
N#CC(O)C1CC(C(=O)O)CCC1C(F)(F)F = O=CC1CC(C(=O)O)CCC1C(F)(F)F + hydrogen cyanide, C#N	reverse of the addition of hydrogen cyanide to the carbonyl group	0.581	0.129